Conformers, computed (gas phase, atoms numbered as in the SMILES, hydrogens last, from a machine-learned potential, ±0.004 eV)

**O=C(N[C@H]1CCCNC1)[C@@H]1C[C@H]2CCC[C@H]21**

conformer: shape, relative energy (eV)
1: O1-C2-N3-C4 -3°; C2-N3-C4-C5 156°; O1-C2-C10-C11 26°; N3 on C4 equatorial, 0.000
2: O1-C2-N3-C4 5°; C2-N3-C4-C5 160°; O1-C2-C10-C11 27°; N3 on C4 axial, 0.027
3: O1-C2-N3-C4 -6°; C2-N3-C4-C5 160°; O1-C2-C10-C11 -140°; N3 on C4 equatorial, 0.083
4: O1-C2-N3-C4 -2°; C2-N3-C4-C5 156°; O1-C2-C10-C11 46°; N3 on C4 equatorial, 0.103
5: O1-C2-N3-C4 -1°; C2-N3-C4-C5 78°; O1-C2-C10-C11 -146°; N3 on C4 axial, 0.141

**O=C(N[C@H]1CCCNC1)[C@@H]1C[C@H]2CCC[C@@H]21**

1: O1-C2-N3-C4 -4°; C2-N3-C4-C5 157°; O1-C2-C10-C11 -22°; N3 on C4 equatorial, 0.000
2: O1-C2-N3-C4 2°; C2-N3-C4-C5 158°; O1-C2-C10-C11 13°; N3 on C4 equatorial, 0.002
3: O1-C2-N3-C4 -174°; C2-N3-C4-C5 95°; O1-C2-C10-C11 -9°; N3 on C4 equatorial, 0.075
4: O1-C2-N3-C4 173°; C2-N3-C4-C5 156°; O1-C2-C10-C11 16°; N3 on C4 equatorial, 0.123

**COC/C=C/C=C/c1ccco1**

1: C1-O2-C3-C4 -69°; O2-C3-C4-C5 122°; C4-C5-C6-C7 180°; C6-C7-C8-C9 -179°, 0.000
2: C1-O2-C3-C4 177°; O2-C3-C4-C5 124°; C4-C5-C6-C7 180°; C6-C7-C8-C9 179°, 0.017
3: C1-O2-C3-C4 71°; O2-C3-C4-C5 -123°; C4-C5-C6-C7 180°; C6-C7-C8-C9 -1°, 0.052
4: C1-O2-C3-C4 180°; O2-C3-C4-C5 0°; C4-C5-C6-C7 -180°; C6-C7-C8-C9 0°, 0.057
5: C1-O2-C3-C4 176°; O2-C3-C4-C5 126°; C4-C5-C6-C7 -180°; C6-C7-C8-C9 1°, 0.067

**COC/C=C/C=C\c1ccco1**

1: C1-O2-C3-C4 70°; O2-C3-C4-C5 -122°; C4-C5-C6-C7 -180°; C6-C7-C8-C9 -179°, 0.000
2: C1-O2-C3-C4 -178°; O2-C3-C4-C5 -127°; C4-C5-C6-C7 179°; C6-C7-C8-C9 180°, 0.018
3: C1-O2-C3-C4 -180°; O2-C3-C4-C5 0°; C4-C5-C6-C7 -180°; C6-C7-C8-C9 -180°, 0.019
4: C1-O2-C3-C4 79°; O2-C3-C4-C5 11°; C4-C5-C6-C7 178°; C6-C7-C8-C9 -179°, 0.032
5: C1-O2-C3-C4 -178°; O2-C3-C4-C5 3°; C4-C5-C6-C7 172°; C6-C7-C8-C9 -21°, 0.041

**COC/C=C\C=C/c1ccco1**

1: C1-O2-C3-C4 71°; O2-C3-C4-C5 -124°; C4-C5-C6-C7 -180°; C6-C7-C8-C9 179°, 0.000
2: C1-O2-C3-C4 -178°; O2-C3-C4-C5 -145°; C4-C5-C6-C7 -178°; C6-C7-C8-C9 -180°, 0.014
3: C1-O2-C3-C4 73°; O2-C3-C4-C5 -117°; C4-C5-C6-C7 -169°; C6-C7-C8-C9 24°, 0.030
4: C1-O2-C3-C4 -66°; O2-C3-C4-C5 -39°; C4-C5-C6-C7 179°; C6-C7-C8-C9 179°, 0.035
5: C1-O2-C3-C4 -178°; O2-C3-C4-C5 -132°; C4-C5-C6-C7 -167°; C6-C7-C8-C9 23°, 0.043

**COC/C=C\C=C\c1ccco1**

1: C1-O2-C3-C4 72°; O2-C3-C4-C5 -119°; C4-C5-C6-C7 -179°; C6-C7-C8-C9 -179°, 0.000
2: C1-O2-C3-C4 178°; O2-C3-C4-C5 136°; C4-C5-C6-C7 179°; C6-C7-C8-C9 180°, 0.016
3: C1-O2-C3-C4 68°; O2-C3-C4-C5 31°; C4-C5-C6-C7 -179°; C6-C7-C8-C9 179°, 0.044